Calculated effects of one substituent (isolated molecules, 298.15 K, machine-learned potential, ±0.5 kcal/mol):

**Addition of methanol to the carbonyl group with CO**

{"substituent": "phenoxy", "molecule": "C=CCC(=O)C(O)Oc1ccccc1", "product": "C=CCC(O)(OC)C(O)Oc1ccccc1", "reaction_enthalpy_kcal_per_mol": -12.6}
{"substituent": "H", "molecule": "C=CCC(=O)CO", "product": "C=CCC(O)(CO)OC", "reaction_enthalpy_kcal_per_mol": -10.9}
{"substituent": "propargyl", "molecule": "C#CCC(O)C(=O)CC=C", "product": "C#CCC(O)C(O)(CC=C)OC", "reaction_enthalpy_kcal_per_mol": -9.8}
{"substituent": "4-methoxyphenyl", "molecule": "C=CCC(=O)C(O)c1ccc(OC)cc1", "product": "C=CCC(O)(OC)C(O)c1ccc(OC)cc1", "reaction_enthalpy_kcal_per_mol": -9.1}
{"substituent": "4-chlorophenyl", "molecule": "C=CCC(=O)C(O)c1ccc(Cl)cc1", "product": "C=CCC(O)(OC)C(O)c1ccc(Cl)cc1", "reaction_enthalpy_kcal_per_mol": -8.7}
{"substituent": "carboxy", "molecule": "C=CCC(=O)C(O)C(=O)O", "product": "C=CCC(O)(OC)C(O)C(=O)O", "reaction_enthalpy_kcal_per_mol": -8.0}
{"substituent": "dimethylamino", "molecule": "C=CCC(=O)C(O)N(C)C", "product": "C=CCC(O)(OC)C(O)N(C)C", "reaction_enthalpy_kcal_per_mol": -6.5}

**Bond dissociation enthalpy**

{"substituent": "acetyl", "molecule": "CC(=O)CCCC(=O)O", "product": "CC(=O)[CH]CCC(=O)O + [H]", "bond_dissociation_enthalpy_kcal_per_mol": 92.3}
{"substituent": "methylthio", "molecule": "CSCCCC(=O)O", "product": "CS[CH]CCC(=O)O + [H]", "bond_dissociation_enthalpy_kcal_per_mol": 93.0}
{"substituent": "dimethylamino", "molecule": "CN(C)CCCC(=O)O", "product": "CN(C)[CH]CCC(=O)O + [H]", "bond_dissociation_enthalpy_kcal_per_mol": 93.2}
{"substituent": "carbamoyl", "molecule": "NC(=O)CCCC(=O)O", "product": "NC(=O)[CH]CCC(=O)O + [H]", "bond_dissociation_enthalpy_kcal_per_mol": 94.7}
{"substituent": "acetoxy", "molecule": "CC(=O)OCCCC(=O)O", "product": "CC(=O)O[CH]CCC(=O)O + [H]", "bond_dissociation_enthalpy_kcal_per_mol": 98.6}
{"substituent": "ethyl", "molecule": "CCCCCC(=O)O", "product": "CC[CH]CCC(=O)O + [H]", "bond_dissociation_enthalpy_kcal_per_mol": 99.1}
{"substituent": "allyl", "molecule": "C=CCCCCC(=O)O", "product": "C=CC[CH]CCC(=O)O + [H]", "bond_dissociation_enthalpy_kcal_per_mol": 99.7}
{"substituent": "fluoromethyl", "molecule": "O=C(O)CCCCF", "product": "O=C(O)CC[CH]CF + [H]", "bond_dissociation_enthalpy_kcal_per_mol": 100.5}

{"substituent": "chloro", "molecule": "C#CCCCCl", "product": "C#CC[CH]CCl + [H]", "bond_dissociation_enthalpy_kcal_per_mol": 99.5}
{"substituent": "methyl", "molecule": "C#CCCCC", "product": "C#CC[CH]CC + [H]", "bond_dissociation_enthalpy_kcal_per_mol": 99.9}
{"substituent": "formyl", "molecule": "C#CCCCC=O", "product": "C#CC[CH]CC=O + [H]", "bond_dissociation_enthalpy_kcal_per_mol": 100.5}
{"substituent": "phenyl", "molecule": "C#CCCCc1ccccc1", "product": "C#CC[CH]Cc1ccccc1 + [H]", "bond_dissociation_enthalpy_kcal_per_mol": 100.5}
{"substituent": "trifluoromethyl", "molecule": "C#CCCCC(F)(F)F", "product": "C#CC[CH]CC(F)(F)F + [H]", "bond_dissociation_enthalpy_kcal_per_mol": 100.6}
{"substituent": "acetamido", "molecule": "C#CCCCNC(C)=O", "product": "C#CC[CH]CNC(C)=O + [H]", "bond_dissociation_enthalpy_kcal_per_mol": 101.0}
{"substituent": "phosphonooxy", "molecule": "C#CCCCOP(=O)(O)O", "product": "C#CC[CH]COP(=O)(O)O + [H]", "bond_dissociation_enthalpy_kcal_per_mol": 101.1}
{"substituent": "methoxy", "molecule": "C#CCCCOC", "product": "C#CC[CH]COC + [H]", "bond_dissociation_enthalpy_kcal_per_mol": 101.4}